Reaction enthalpies from bond strengths, computed (gas phase, 298.15 K, bond dissociation enthalpies in kcal/mol, ±0.5 kcal/mol)

C#CC1CCOC1 + chloromethane, CCl → propyne, C#CC + ClC1CCOC1; broken C-C in C#CC1CCOC1 122.5, C-Cl in chloromethane, CCl 83.6; formed C-C in propyne, C#CC 126.2, C-Cl in ClC1CCOC1 83.0; ΔH 206.1 - 209.2 = -3.1 kcal/mol